Reaction enthalpies from bond strengths, calculated (isolated molecules, 298.15 K, bond dissociation enthalpies in kJ/mol, ±2 kJ/mol)

CC(=O)NCS(=O)(=O)NCC(C)C + methane, C -> CCS(=O)(=O)NCC(C)C + acetamide, CC(N)=O; broken C-N in CC(=O)NCS(=O)(=O)NCC(C)C 415.5, C-H in methane, C 438.0; formed C-C in CCS(=O)(=O)NCC(C)C 388.2, N-H in acetamide, CC(N)=O 466.9; ΔH 853.5 - 855.1 = -1.6 kJ/mol

O=CCC=CCc1ccccc1 + hydrogen, [H][H] -> formaldehyde, C=O + CC=CCc1ccccc1; broken C-C in O=CCC=CCc1ccccc1 288.7, H-H in hydrogen, [H][H] 435.4; formed C-H in formaldehyde, C=O 368.5, C-H in CC=CCc1ccccc1 365.5; ΔH 724.1 - 734.0 = -9.9 kJ/mol